Enthalpies of isomers of C8H18N2O (computed, isolated molecules, 298.15 K, from a machine-learned potential, ±0.009 eV)

isomer: ΔH relative to the lowest isomer listed (eV)
- CN[C@H]1C[C@@H](C)N[C@@H](OC)C1: 0.064
- CN[C@@H]1C[C@@H](C)N[C@H](OC)C1: 0.099
- CN[C@@H]1C[C@H](C)N[C@@H](OC)C1: 0.000